Electron affinities of radicals, computed (gas phase, 298.15 K, machine-learned potential, ±0.5 kcal/mol)

radical	anion	electron affinity (kcal/mol)
CO[CH]C(=O)CS	CO[CH-]C(=O)CS	42.6
COCC(=O)[CH]S	COCC(=O)[CH-]S	42.2
COCC(=O)C[S]	COCC(=O)C[S-]	59.3
NCC1C[C](C(N)=O)CO1	NCC1C[C-](C(N)=O)CO1	36.1
[NH]C(=O)C1COC(CN)C1	[NH-]C(=O)C1COC(CN)C1	71.7
CSc1ccc([O])s1	CSc1ccc([O-])s1	49.8
[C]#CCC(=O)OC[N+](=O)[O-]	[C-]#CCC(=O)OC[N+](=O)[O-]	82.8
C#C[CH]C(=O)OC[N+](=O)[O-]	C#C[CH-]C(=O)OC[N+](=O)[O-]	61.2
CC(C)(C)N(c1cccnn1)C([O])c1cnno1	CC(C)(C)N(c1cccnn1)C([O-])c1cnno1	80.0
[CH2]S(=O)(=O)N1CC1C(C)C	[CH2-]S(=O)(=O)N1CC1C(C)C	53.9